Relaxed molecules, computed positions (Å). Atoms in the order of the SMILES, hydrogens last

**COCC(=N)Cc1ccccc1**

25
COCC(=N)Cc1ccccc1
C 0.455 2.790 -1.078
O 1.448 2.717 -0.071
C 1.267 1.598 0.758
C 1.818 0.321 0.154
N 2.591 0.288 -0.855
C 1.366 -0.958 0.807
C -0.071 -1.257 0.450
C -0.426 -1.447 -0.887
C -1.746 -1.703 -1.237
C -2.731 -1.766 -0.255
C -2.387 -1.577 1.077
C -1.064 -1.323 1.425
H 0.425 1.877 -1.679
H -0.532 2.951 -0.634
H 0.706 3.632 -1.715
H 1.798 1.796 1.692
H 0.208 1.455 1.002
H 2.761 1.246 -1.167
H 2.022 -1.757 0.464
H 1.460 -0.876 1.891
H 0.341 -1.391 -1.649
H -2.007 -1.852 -2.276
H -3.758 -1.964 -0.529
H -3.146 -1.627 1.845
H -0.799 -1.177 2.465

**N#CCCOCCF**

16
N#CCCOCCF
N -2.529 -2.726 -2.296
C -2.235 -1.820 -1.642
C -1.822 -0.686 -0.819
C -0.319 -0.689 -0.597
O -0.029 0.433 0.199
C 1.343 0.523 0.510
C 1.546 1.658 1.471
F 1.039 1.327 2.714
H -2.119 0.239 -1.311
H -2.333 -0.734 0.141
H 0.208 -0.635 -1.555
H -0.012 -1.611 -0.093
H 1.931 0.711 -0.396
H 1.696 -0.409 0.963
H 1.028 2.550 1.122
H 2.610 1.866 1.587

**COC(=N)C[S@@](C)=O**

17
COC(=N)C[S@@](C)=O
C -2.523 -0.161 0.623
O -1.294 -0.844 0.367
C -0.190 -0.197 0.790
N -0.249 0.939 1.346
C 1.043 -0.991 0.467
S 2.236 -0.060 -0.543
C 1.105 0.426 -1.847
O 2.571 1.171 0.212
H -3.300 -0.811 0.236
H -2.533 0.801 0.116
H -2.649 0.006 1.689
H 0.690 1.279 1.540
H 1.597 -1.236 1.372
H 0.797 -1.908 -0.065
H 1.692 0.992 -2.566
H 0.326 1.056 -1.421
H 0.686 -0.462 -2.317

**CP(C)C(=O)CC(=O)CO**

21
CP(C)C(=O)CC(=O)CO
C 2.693 1.176 0.239
P 1.560 0.758 -1.131
C 1.708 -1.076 -1.189
C -0.039 0.873 -0.221
O -0.143 1.472 0.838
C -1.252 0.233 -0.880
C -1.729 -0.931 -0.024
O -1.529 -2.078 -0.349
C -2.421 -0.600 1.290
O -2.784 0.746 1.444
H 2.505 0.565 1.120
H 2.563 2.224 0.501
H 3.719 1.028 -0.098
H 1.674 -1.523 -0.196
H 2.661 -1.318 -1.657
H 0.913 -1.506 -1.795
H -1.015 -0.140 -1.872
H -2.038 0.988 -0.929
H -3.327 -1.203 1.336
H -1.758 -0.947 2.090
H -1.965 1.259 1.486